## Computed interaction energies (isolated molecules, molecules kept rigid in the shapes that they have in contact, zero with the same shapes far apart, from a machine-learned potential, ±0.4 kJ/mol)

### N#C[C@@H](Cl)CO and S, H···S

distance (Å)	interaction energy (kJ/mol)
2.02	-8.0
2.22	-16.9
2.42	-18.9
2.62	-17.8
2.82	-15.6
3.12	-12.0
3.42	-8.9
3.92	-5.3
4.42	-3.3
5.42	-1.4
6.42	-0.6
8.42	-0.2

### C=C(C)[C@@H](C)F and Nc1ccccc1, C···C

distance (Å)	interaction energy (kJ/mol)
3.21	-11.0
3.41	-18.4
3.61	-20.2
3.81	-19.2
4.01	-17.1
4.31	-13.6
4.61	-10.5
5.11	-6.7
5.61	-4.3
6.61	-2.0
7.61	-1.1
9.61	-0.4

### C#CC(=N)CCl and c1cnc[nH]1, H···N

distance (Å)	interaction energy (kJ/mol)
1.66	-9.3
1.86	-23.1
2.06	-26.1
2.26	-24.5
2.46	-21.2
2.76	-15.8
3.06	-11.4
3.56	-6.5
4.06	-3.8
5.06	-1.6
6.06	-0.8
8.06	-0.3

### O=c1cc[nH]c(=O)[nH]1 and ClCl, O···Cl

distance (Å)	interaction energy (kJ/mol)
2.28	-7.8
2.48	-18.5
2.68	-20.8
2.88	-19.5
3.08	-16.7
3.38	-12.3
3.68	-8.6
4.18	-4.6
4.68	-2.5
5.68	-0.6
6.68	-0.1
8.68	0.0